# Bond strengths, calculated (gas phase, 298.15 K, from a machine-learned potential, ±1.9 kJ/mol)

## CC(C)C(Cl)CO

| bond | radicals formed | bond dissociation enthalpy (kJ/mol) |
| --- | --- | --- |
| C-C | [CH3] (methyl radical) + C[CH]C(Cl)CO | 361 |
| C-C | C[CH]C (isopropyl radical) + OC[CH]Cl | 368 |
| C-Cl | CC(C)[CH]CO + [Cl] (chlorine atom) | 363 |
| C-C | CC(C)[CH]Cl + [CH2]O | 359 |
| C-O | [CH2]C(Cl)C(C)C + [OH] (hydroxyl radical) | 398 |
| C-H | [CH2]C(C)C(Cl)CO + [H] (hydrogen atom) | 426 |
| C-H | C[C](C)C(Cl)CO + [H] (hydrogen atom) | 396 |
| C-H | CC(C)[C](Cl)CO + [H] (hydrogen atom) | 407 |
| C-H | CC(C)C(Cl)[CH]O + [H] (hydrogen atom) | 395 |
| O-H | CC(C)C(Cl)C[O] + [H] (hydrogen atom) | 444 |

## CS(=O)(=O)C(Cl)CO

| bond | radicals formed | bond dissociation enthalpy (kJ/mol) |
| --- | --- | --- |
| C-S | [CH3] (methyl radical) + O=[S](=O)C(Cl)CO | 307 |
| C-S | C[S](=O)=O + OC[CH]Cl | 282 |
| C-Cl | CS(=O)(=O)[CH]CO + [Cl] (chlorine atom) | 341 |
| C-C | CS(=O)(=O)[CH]Cl + [CH2]O | 365 |
| C-O | [CH2]C(Cl)S(C)(=O)=O + [OH] (hydroxyl radical) | 400 |
| C-H | [CH2]S(=O)(=O)C(Cl)CO + [H] (hydrogen atom) | 440 |
| C-H | CS(=O)(=O)[C](Cl)CO + [H] (hydrogen atom) | 411 |
| C-H | CS(=O)(=O)C(Cl)[CH]O + [H] (hydrogen atom) | 391 |
| O-H | CS(=O)(=O)C(Cl)C[O] + [H] (hydrogen atom) | 452 |